Isomers (calculated, isolated molecules, 298.15 K)

C10H15Cl (±2 kJ/mol):

isomer: relative enthalpy (kJ/mol)
CC(C)[C@H]1C=C[C@@H](CCl)C=C1: 0
C=CC[C@@H]1CCC=C[C@H]1CCl: 19
Cl[C@@H]1C=CCC[C@@H]1C1CCC1: 26
ClC[C@@H]1C=CCC[C@H]1C1CC1: 39
CC#C[C@H]1CC[C@H](CCl)CC1: 47
C=C[C@@H](Cl)C[C@@H](C=C)C1CC1: 126
ClC/C=C(/C1CCC1)C1CC1: 144
ClC/C(=C/C1CCC1)C1CC1: 145

C10H12N6 (±1.1 kJ/mol):

CN(C)c1cn(/C=N/c2ccncn2)cn1: 0
CN(C)c1cn(/C=N\c2ccncn2)cn1: 26

C5H7Br (±0.7 kJ/mol):

C=C/C=C/CBr: 0
C=C/C=C\CBr: 6

C15H28N4OS (±4 kJ/mol):

CC(C)[C@@H]1[C@@H](CCCc2nnns2)CCN[C@@H]1CCCO: 0
O[C@@H]([C@@H]1C[C@H]2N[C@H]2NCN1)[C@@]12CCCCN[C@H]1SCCC2: 35
CC(C)(C)N[C@@H]1CN[C@@H](C#CON[C@H]2CCCNC2)[C@@H]1S: 292